**Proton affinities (calculated, isolated molecules, 298.15 K, from a machine-learned potential, ±2 kJ/mol)**

N#Cc1cc(Cc2ccccc2)n[nH]1:

ion formed	atom	proton affinity (kJ/mol)
N#Cc1cc(Cc2ccccc2)[nH+][nH]1	N	878
[NH+]#Cc1cc(Cc2ccccc2)n[nH]1	N	791

OC1CCC(O)C1:

ion formed	atom	proton affinity (kJ/mol)
OC1CCC([OH2+])C1	O	863